**Enthalpies of isomers (computed, gas phase, 298.15 K)**

C13H24O3S2 (±0.3 kcal/mol):

isomer	ΔH relative to the lowest isomer listed (kcal/mol)
CS[C@H]1CO[C@H]2CCCCC[C@H](S(C)(=O)=O)[C@@H]2C1	0.0
CS[C@H]1CO[C@H]2CCCCC[C@@H](S(C)(=O)=O)[C@H]2C1	1.9
CS[C@H]1CO[C@@H]2CCCCC[C@H](S(C)(=O)=O)[C@H]2C1	2.5
CS[C@H]1CO[C@H]2CCCCC[C@@H](S(C)(=O)=O)[C@@H]2C1	4.1

C11H12N4O2S2 (±0.3 kcal/mol):

isomer	ΔH relative to the lowest isomer listed (kcal/mol)
O=S(=O)(c1ccncc1)[C@H]1C[C@@H](Nc2c[nH]cn2)S1	0.0
O=S(=O)(c1ccncc1)[C@H]1C[C@H](Nc2c[nH]cn2)S1	0.5

C11H15F3O2Si (±0.7 kcal/mol):

isomer	ΔH relative to the lowest isomer listed (kcal/mol)
COC(C[SiH3])(OC)c1ccc(C(F)(F)F)cc1	0.0
COC([SiH3])(Cc1ccc(C(F)(F)F)cc1)OC	8.5

C8H12O4 (±0.2 kcal/mol):

isomer	ΔH relative to the lowest isomer listed (kcal/mol)
C=C[C@H](O)OC/C=C\OC(C)=O	0.0
C=C[C@H](O)OC/C=C/OC(C)=O	0.4